Reaction enthalpies from bond strengths, calculated (gas phase, 298.15 K, bond dissociation enthalpies in kJ/mol, ±1.8 kJ/mol):

CCCCCCF + [H][H] (hydrogen) → CC (ethane) + CCCCF
Broken: C-C in CCCCCCF 370.3, H-H in [H][H] (hydrogen) 435.4
Formed: C-H in CC (ethane) 422.8, C-H in CCCCF 424.5
ΔH = 805.7 - 847.3 = -41.6 kJ/mol